Distorted molecules: computed positions (Å), relaxed positions (Å), forces (eV/Å, ±0.009) and work on the way back, half of force times distance (eV); atoms in the order of the SMILES, hydrogens last

**O[C@H]1O[C@H]1[C@H]1CO1**

atom x y z x0 y0 z0 Fx Fy Fz work
O1 -1.637 0.559 -1.425 -1.645 0.555 -1.329 -1.066 -0.104 4.281 0.210
C2 -0.330 0.378 -1.626 -0.330 0.378 -1.626 0.912 -0.123 -1.175 0.000
O3 0.632 1.148 -0.912 0.632 1.148 -0.912 -0.087 0.084 0.114 0.000
C4 0.627 -0.278 -0.728 0.627 -0.278 -0.728 -0.108 -0.049 0.099 0.000
C5 0.240 -0.765 0.627 0.240 -0.765 0.627 0.076 0.006 -0.021 0.000
C6 0.343 0.112 1.791 0.343 0.112 1.791 0.049 0.008 0.025 0.000
O7 -0.936 -0.190 1.214 -0.936 -0.190 1.214 -0.139 0.029 -0.109 0.000
H8 -1.734 0.504 -0.367 -1.734 0.504 -0.367 0.000 0.224 -3.112 0.000
H9 -0.176 0.352 -2.695 -0.176 0.352 -2.695 0.403 -0.068 -0.080 0.000
H10 1.488 -0.791 -1.146 1.488 -0.791 -1.146 -0.007 -0.010 -0.008 0.000
H11 0.321 -1.836 0.770 0.321 -1.836 0.770 -0.009 -0.003 0.008 0.000
H12 0.499 -0.316 2.772 0.499 -0.316 2.772 -0.022 0.008 -0.019 0.000
H13 0.673 1.129 1.631 0.673 1.129 1.631 -0.001 0.001 -0.001 0.000

Sum of the work: 0.210 eV. Energy above the relaxed shape: 0.229 eV

**C[S@](=O)[C@@H]1C(=O)N[C@H]1F**

atom x y z x0 y0 z0 Fx Fy Fz work
C1 0.140 1.704 1.379 0.081 1.746 1.496 -1.514 4.029 5.400 0.445
S2 1.163 0.605 0.645 1.181 0.569 0.711 2.615 -0.287 -0.932 -0.002
O3 2.213 1.359 -0.109 2.208 1.329 -0.032 -0.586 -0.566 0.414 0.026
C4 -0.024 0.044 -0.476 -0.041 0.025 -0.503 -1.965 1.243 -5.146 0.074
C5 -1.227 -0.914 0.065 -1.121 -0.905 0.089 5.792 3.537 -2.314 0.295
O6 -1.968 -0.876 0.912 -1.973 -0.805 0.925 -5.658 0.580 5.092 0.068
N7 -0.640 -1.836 -0.581 -0.661 -1.951 -0.673 1.518 -11.730 -5.180 0.897
C8 0.464 -1.310 -1.347 0.387 -1.210 -1.317 -1.932 4.090 1.895 0.307
F9 0.298 -1.039 -2.737 0.187 -1.068 -2.663 0.222 -1.302 2.262 0.090
H10 -0.224 2.581 0.829 -0.167 2.517 0.768 0.342 -0.543 -0.587 0.045
H11 -0.764 1.204 1.829 -0.810 1.220 1.840 0.944 0.187 -0.445 -0.023
H12 0.707 2.307 2.391 0.622 2.179 2.333 -1.323 -2.119 -2.918 0.276
H13 -0.473 0.853 -1.373 -0.375 0.868 -1.104 1.597 -1.827 2.835 0.446
H14 -0.864 -3.089 -0.644 -0.912 -2.925 -0.698 0.272 4.903 0.514 0.382
H15 1.450 -1.671 -1.039 1.396 -1.589 -1.172 -0.323 -0.191 -0.888 0.060

Sum of the work: 3.387 eV. Energy above the relaxed shape: 3.795 eV